Geometry (computed, gas phase, Å, at the energy minimum)

18
C5H6N2O5
N -0.2543 2.3780 0.9709
H -0.0958 -0.0432 2.8312
O 1.4322 -1.9839 -2.2185
C 1.0414 -1.3119 -1.1253
H -1.6443 0.7524 -0.4403
O -0.0049 3.0501 -0.0189
H 0.1217 0.3069 -2.1243
N -0.4139 0.0912 1.8864
O -0.7390 2.7794 2.0106
C 0.1086 0.9219 0.8492
O 1.6125 -1.3851 -0.0675
C -0.7717 0.1597 -0.1694
C -1.0769 -0.7609 1.0295
C -0.1669 -0.4619 -1.4058
O -1.6310 -1.8100 1.1775
H -0.9113 -1.0850 -1.9012
H 1.1811 0.8973 0.6844
H 2.2125 -2.4951 -1.9684
SMILES: O=C(O)C[C@H]1C(=O)N[C@@H]1[N+](=O)[O-]